Calculated enthalpies of homolysis (isolated molecules, 298.15 K, some bonds left out, ±2 kJ/mol)

**CS(=O)(=O)c1cc(N)no1**

| bond | radicals formed | enthalpy of homolysis (kJ/mol) |
| --- | --- | --- |
| C-S | methyl radical ([CH3]) + Nc1cc([S](=O)=O)on1 | 311 |
| C-S | C[S](=O)=O + Nc1c[c]on1 | 344 |
| N-H | CS(=O)(=O)c1cc([NH])no1 + hydrogen atom ([H]) | 403 |
| C-H | [CH2]S(=O)(=O)c1cc(N)no1 + hydrogen atom ([H]) | 438 |
| C-N | CS(=O)(=O)c1c[c]no1 + amino radical ([NH2]) | 466 |
| C-H | CS(=O)(=O)c1[c]c(N)no1 + hydrogen atom ([H]) | 514 |

**CS(=O)(=O)c1cc(S)no1**

| bond | radicals formed | enthalpy of homolysis (kJ/mol) |
| --- | --- | --- |
| C-S | methyl radical ([CH3]) + O=[S](=O)c1cc(S)no1 | 307 |
| C-S | C[S](=O)=O + Sc1c[c]on1 | 337 |
| S-H | CS(=O)(=O)c1cc([S])no1 + hydrogen atom ([H]) | 353 |
| C-S | CS(=O)(=O)c1c[c]no1 + sulfanyl radical ([SH]) | 381 |
| C-H | [CH2]S(=O)(=O)c1cc(S)no1 + hydrogen atom ([H]) | 438 |
| C-H | CS(=O)(=O)c1[c]c(S)no1 + hydrogen atom ([H]) | 515 |

**CS(=O)(=O)c1cc([N+](=O)[O-])on1**

| bond | radicals formed | enthalpy of homolysis (kJ/mol) |
| --- | --- | --- |
| C-N | CS(=O)(=O)c1c[c]on1 + O=[N+][O-] | 286 |
| C-S | methyl radical ([CH3]) + O=[N+]([O-])c1cc([S](=O)=O)no1 | 317 |
| C-S | C[S](=O)=O + O=[N+]([O-])c1c[c]no1 | 336 |
| C-H | [CH2]S(=O)(=O)c1cc([N+](=O)[O-])on1 + hydrogen atom ([H]) | 441 |
| C-H | CS(=O)(=O)c1[c]c([N+](=O)[O-])on1 + hydrogen atom ([H]) | 524 |

**CS(=O)(=O)c1cc([SiH3])no1**

| bond | radicals formed | enthalpy of homolysis (kJ/mol) |
| --- | --- | --- |
| C-S | methyl radical ([CH3]) + O=[S](=O)c1cc([SiH3])no1 | 311 |
| C-S | C[S](=O)=O + [SiH3]c1c[c]on1 | 343 |
| Si-H | CS(=O)(=O)c1cc([SiH2])no1 + hydrogen atom ([H]) | 382 |
| C-Si | CS(=O)(=O)c1c[c]no1 + [SiH3] | 436 |
| C-H | [CH2]S(=O)(=O)c1cc([SiH3])no1 + hydrogen atom ([H]) | 438 |
| C-H | CS(=O)(=O)c1[c]c([SiH3])no1 + hydrogen atom ([H]) | 513 |

**CS(=O)(=O)c1ccno1**

| bond | radicals formed | enthalpy of homolysis (kJ/mol) |
| --- | --- | --- |
| C-S | methyl radical ([CH3]) + O=[S](=O)c1ccno1 | 311 |
| C-S | C[S](=O)=O + [c]1ccno1 | 344 |
| C-H | [CH2]S(=O)(=O)c1ccno1 + hydrogen atom ([H]) | 438 |
| C-H | CS(=O)(=O)c1c[c]no1 + hydrogen atom ([H]) | 492 |
| C-H | CS(=O)(=O)c1[c]cno1 + hydrogen atom ([H]) | 516 |

**CS(=O)c1cc(-c2ccc([N+](=O)[O-])cc2)on1**

| bond | radicals formed | enthalpy of homolysis (kJ/mol) |
| --- | --- | --- |
| C-S | methyl radical ([CH3]) + O=[S]c1cc(-c2ccc([N+](=O)[O-])cc2)on1 | 221 |
| C-S | C[S]=O + O=[N+]([O-])c1ccc(-c2c[c]no2)cc1 | 280 |
| C-H | [CH2]S(=O)c1cc(-c2ccc([N+](=O)[O-])cc2)on1 + hydrogen atom ([H]) | 431 |
| C-H | CS(=O)c1cc(-c2[c]cc([N+](=O)[O-])cc2)on1 + hydrogen atom ([H]) | 477 |
| C-H | CS(=O)c1cc(-c2c[c]c([N+](=O)[O-])cc2)on1 + hydrogen atom ([H]) | 485 |
| C-H | CS(=O)c1[c]c(-c2ccc([N+](=O)[O-])cc2)on1 + hydrogen atom ([H]) | 515 |
| C-C | CS(=O)c1c[c]on1 + O=[N+]([O-])c1cc[c]cc1 | 530 |

**CS(=O)c1cc(-c2ccccc2)no1**

| bond | radicals formed | enthalpy of homolysis (kJ/mol) |
| --- | --- | --- |
| C-S | methyl radical ([CH3]) + O=[S]c1cc(-c2ccccc2)no1 | 220 |
| C-S | C[S]=O + [c]1cc(-c2ccccc2)no1 | 284 |
| C-H | [CH2]S(=O)c1cc(-c2ccccc2)no1 + hydrogen atom ([H]) | 431 |
| C-H | CS(=O)c1cc(-c2[c]cccc2)no1 + hydrogen atom ([H]) | 472 |
| C-H | CS(=O)c1cc(-c2cc[c]cc2)no1 + hydrogen atom ([H]) | 473 |
| C-H | CS(=O)c1cc(-c2c[c]ccc2)no1 + hydrogen atom ([H]) | 473 |
| C-H | CS(=O)c1[c]c(-c2ccccc2)no1 + hydrogen atom ([H]) | 513 |
| C-C | CS(=O)c1c[c]no1 + phenyl radical ([c]1ccccc1) | 518 |

**CS(=O)c1cc(CCO)on1**

| bond | radicals formed | enthalpy of homolysis (kJ/mol) |
| --- | --- | --- |
| C-S | methyl radical ([CH3]) + O=[S]c1cc(CCO)on1 | 220 |
| C-S | C[S]=O + OCCc1c[c]no1 | 278 |
| C-C | [CH2]c1cc(S(C)=O)no1 + [CH2]O | 314 |
| C-H | CS(=O)c1cc([CH]CO)on1 + hydrogen atom ([H]) | 373 |
| C-H | CS(=O)c1cc(C[CH]O)on1 + hydrogen atom ([H]) | 399 |
| C-O | [CH2]Cc1cc(S(C)=O)no1 + hydroxyl radical ([OH]) | 399 |
| C-H | [CH2]S(=O)c1cc(CCO)on1 + hydrogen atom ([H]) | 430 |
| O-H | CS(=O)c1cc(CC[O])on1 + hydrogen atom ([H]) | 444 |
| C-C | CS(=O)c1c[c]on1 + [CH2]CO | 473 |
| C-H | CS(=O)c1[c]c(CCO)on1 + hydrogen atom ([H]) | 517 |